Reaction thermochemistry (calculated, gas phase, 298.15 K, ±3 kJ/mol)

reaction	type	heat of reaction (kJ/mol)
CC(=O)C(O)CC(C)=NO + water (O) -> CC(=O)CC(O)C(C)=O + hydroxylamine (NO)	reverse of the oxime formation	44
CN=C(C)CC(O)C(C)=O + water (O) -> CC(=O)CC(O)C(C)=O + methylamine (CN)	reverse of the imine formation with methylamine	8
CC(O)CC(O)C(C)C -> CC(=O)CC(O)C(C)C + hydrogen ([H][H])	reverse of the hydrogenation of the C=O bond	54
CN=C(C)CC(O)C(C)C + water (O) -> CC(=O)CC(O)C(C)C + methylamine (CN)	reverse of the imine formation with methylamine	5